Calculated heats of reaction (isolated molecules, 298.15 K, ±0.6 to 1.3 kcal/mol)

reaction	type	ΔH (kcal/mol)	Gibbs energy of reaction (kcal/mol)
COc1ncns1 + chlorine (ClCl) ⇌ COc1nc(Cl)ns1 + hydrogen chloride (Cl)	chlorination of the aromatic ring	-27.8	-27.3
COc1ncns1 + nitric acid (O[N+](=O)[O-]) ⇌ COc1nc([N+](=O)[O-])ns1 + water (O)	nitration of the aromatic ring with nitric acid	-22.1	-20.9
COc1ncns1 + chlorine (ClCl) ⇌ ClCOc1ncns1 + hydrogen chloride (Cl)	chlorination of a saturated carbon	-27.6	-27.1
COc1ncoc1C(=O)CC1CCCC1C(C)c1ncccc1F + chlorine (ClCl) ⇌ COc1ncoc1C(=O)CC1CCCC1C(C)(Cl)c1ncccc1F + hydrogen chloride (Cl)	chlorination of a saturated carbon	-25.1	-24.5
COc1ncoc1C(=O)CC1CCCC1C(C)c1ncccc1F + water (O) ⇌ COc1ncoc1C(O)(O)CC1CCCC1C(C)c1ncccc1F	hydration of the carbonyl group	3.3	14.2
COc1ncoc1C(=O)CC1CCCC1C(C)c1ncccc1F + nitric acid (O[N+](=O)[O-]) ⇌ COc1nc([N+](=O)[O-])oc1C(=O)CC1CCCC1C(C)c1ncccc1F + water (O)	nitration of the aromatic ring with nitric acid	-17.7	-16.0
COc1ncoc1C(=O)CC1CCCC1C(C)c1ncccc1F + hydrogen ([H][H]) ⇌ COc1ncoc1C(O)CC1CCCC1C(C)c1ncccc1F	hydrogenation of the C=O bond	-9.1	-1.0
COc1ncon1 + chlorine (ClCl) ⇌ COc1noc(Cl)n1 + hydrogen chloride (Cl)	chlorination of the aromatic ring	-25.5	-25.1
COc1ncon1 + nitric acid (O[N+](=O)[O-]) ⇌ COc1noc([N+](=O)[O-])n1 + water (O)	nitration of the aromatic ring with nitric acid	-15.5	-14.5
COc1ncon1 + chlorine (ClCl) ⇌ ClCOc1ncon1 + hydrogen chloride (Cl)	chlorination of a saturated carbon	-27.4	-26.9
COc1ncsc1CNc1cccc2c1CC(OC(F)(F)F)CS2 + nitric acid (O[N+](=O)[O-]) ⇌ COc1ncsc1CNc1ccc([N+](=O)[O-])c2c1CC(OC(F)(F)F)CS2 + water (O)	nitration of the aromatic ring with nitric acid	-28.6	-26.8
COc1ncsc1CNc1cccc2c1CC(OC(F)(F)F)CS2 + chlorine (ClCl) ⇌ COc1ncsc1CNc1cccc2c1CC(OC(F)(F)F)C(Cl)S2 + hydrogen chloride (Cl)	chlorination of a saturated carbon	-27.8	-26.9
COc1ncsc1CNc1cccc2c1CC(OC(F)(F)F)CS2 + chlorine (ClCl) ⇌ COc1ncsc1CNc1cccc2c1CC(Cl)(OC(F)(F)F)CS2 + hydrogen chloride (Cl)	chlorination of a saturated carbon	-25.7	-24.4
COc1ncsc1CNc1cccc2c1CC(OC(F)(F)F)CS2 + methane (C) ⇌ CNc1cccc2c1CC(OC(F)(F)F)CS2 + COc1ncsc1C	exchange of groups with methane	4.3	-0.2
COc1ncsn1 + chlorine (ClCl) ⇌ COc1nsc(Cl)n1 + hydrogen chloride (Cl)	chlorination of the aromatic ring	-26.7	-26.3
COc1ncsn1 + chlorine (ClCl) ⇌ ClCOc1ncsn1 + hydrogen chloride (Cl)	chlorination of a saturated carbon	-28.2	-27.8
COc1ncsn1 + nitric acid (O[N+](=O)[O-]) ⇌ COc1nsc([N+](=O)[O-])n1 + water (O)	nitration of the aromatic ring with nitric acid	-20.9	-19.8
COc1nn(C)nc1Br + chlorine (ClCl) ⇌ COc1nn(CCl)nc1Br + hydrogen chloride (Cl)	chlorination of a saturated carbon	-26.8	-25.7
COc1nn(C)nc1Br + hydrogen chloride (Cl) ⇌ COc1nn(C)nc1Cl + hydrogen bromide (Br)	exchange of bromine for chlorine	1.3	1.3
COc1nn(C)nc1Br + chlorine (ClCl) ⇌ Cn1nc(Br)c(OCCl)n1 + hydrogen chloride (Cl)	chlorination of a saturated carbon	-28.8	-28.1